## Conformers of CN[C@H](C(=O)O)[C@@](C)(N)c1cccc(N(C)c2ocnc2CN)c1, computed (gas phase, atoms numbered as in the SMILES, hydrogens last, from a machine-learned potential, ±0.1 kcal/mol)

conformer: shape | ΔE (kcal/mol)
- 1: C1-N2-C3-C4 -91°; N2-C3-C4-O5 168°; C3-C4-O6-H30 2°; N2-C3-C7-C8 69°; C3-C7-N9-H34 -173°; hydrogen bond O6-H···N2 1.86 Å; hydrogen bond N9-H···O5 2.17 Å | 0.00
- 2: C1-N2-C3-C4 69°; N2-C3-C4-O5 6°; C3-C4-O6-H30 7°; N2-C3-C7-C8 84°; C3-C7-N9-H34 70°; hydrogen bond O6-H···N9 1.75 Å; hydrogen bond N9-H···N23 2.23 Å | 0.97
- 3: C1-N2-C3-C4 -89°; N2-C3-C4-O5 166°; C3-C4-O6-H30 2°; N2-C3-C7-C8 66°; C3-C7-N9-H34 69°; hydrogen bond O6-H···N2 1.88 Å; hydrogen bond N9-H···O5 2.24 Å | 1.22
- 4: C1-N2-C3-C4 -77°; N2-C3-C4-O5 152°; C3-C4-O6-H30 7°; N2-C3-C7-C8 -62°; C3-C7-N9-H34 60°; hydrogen bond O6-H···N2 1.94 Å; hydrogen bond N23-H···O5 2.30 Å | 2.30
- 5: C1-N2-C3-C4 44°; N2-C3-C4-O5 -106°; C3-C4-O6-H30 -176°; N2-C3-C7-C8 -52°; C3-C7-N9-H34 -175°; hydrogen bond N9-H···O5 2.19 Å | 6.92